**Computed enthalpies of isomers of C12H14BNO4S (isolated molecules, 298.15 K, ±0.3 kcal/mol)**

isomer: ΔH relative to the lowest isomer listed (kcal/mol)
- C=COB(O)[C@@H]1Cc2cc3c(nc21)C[C@](O)(OC)S3: 0.0
- C=COB(O)[C@@H]1Cc2cc3c(nc21)C[C@@](O)(OC)S3: 0.1